# Calculated reaction thermochemistry (gas phase, 298.15 K, ±3 kJ/mol)

reaction	reaction enthalpy (kJ/mol)	Gibbs energy of reaction (kJ/mol)	log10 K
CCN1CCN(CN)CC1 + chlorine, ClCl ⇌ CCN1CCN(C(N)Cl)CC1 + hydrogen chloride, Cl	-152	-149	26.1
CCN1CCN(CN)CC1 + methane, C ⇌ ethane, CC + CN1CCN(CN)CC1	14	11	-2.0
O=CCC=NO + methane, C ⇌ C=NO + propanal, CCC=O	24	17	-2.9
O=CCC=NO + methylamine, CN ⇌ CN=CCC=NO + water, O	-20	-15	2.6
CC(C)(C)c1cnc(Cl)nc1 + chlorine, ClCl ⇌ CC(C)(C)c1cnc(Cl)nc1Cl + hydrogen chloride, Cl	-115	-111	19.4
CC(C)(C)c1cnc(Cl)nc1 + nitric acid, O[N+](=O)[O-] ⇌ CC(C)(C)c1cnc(Cl)nc1[N+](=O)[O-] + water, O	-92	-86	15.0
O=[N+]([O-])c1ccc(CC=NO)cc1 + chlorine, ClCl ⇌ O=[N+]([O-])c1ccc(CC=NO)c(Cl)c1 + hydrogen chloride, Cl	-118	-113	19.9
O=[N+]([O-])c1ccc(CC=NO)cc1 + chlorine, ClCl ⇌ O=[N+]([O-])c1ccc(C(Cl)C=NO)cc1 + hydrogen chloride, Cl	-111	-108	18.9